## Calculated bond lengths and angles (gas phase, atoms numbered as in the SMILES, hydrogens last)

### CC(C)CSc1cc2nnccc2nn1

bond: length (Å)
C1-C2: 1.524
C2-C3: 1.522
C2-C4: 1.526
C4-S5: 1.808
S5-C6: 1.752
C6:C7: 1.381
C7:C8: 1.394
C8:N9: 1.374
N9:N10: 1.293
N10:C11: 1.370
C11:C12: 1.366
C12:C13: 1.405
C13:N14: 1.360
N14:N15: 1.301
N15:C6: 1.365
C13:C8: 1.404

angle: value (degrees)
C1-C2-C3: 111.0
C1-C2-C4: 108.7
C3-C2-C4: 111.6
C2-C4-S5: 114.9
C4-S5-C6: 102.1
S5-C6-C7: 119.1
S5-C6-N15: 118.0
C7-C6-N15: 122.9
C6-C7-C8: 116.8
C7-C8-N9: 119.7
C7-C8-C13: 117.5
N9-C8-C13: 122.8
C8-N9-N10: 119.0
N9-N10-C11: 120.6

### C#CC[C@H]1C(=O)OC[C@@H]1C1CCC1

bond: length (Å)
C1#C2: 1.205
C2-C3: 1.461
C3-C4: 1.527
C4-C5: 1.521
C5=O6: 1.195
C5-O7: 1.353
O7-C8: 1.438
C8-C9: 1.526
C9-C10: 1.508
C10-C11: 1.548
C11-C12: 1.544
C12-C13: 1.544
C9-C4: 1.524
C13-C10: 1.547

angle: value (degrees)
C1-C2-C3: 178.6
C2-C3-C4: 112.7
C3-C4-C5: 112.0
C3-C4-C9: 117.8
C5-C4-C9: 102.9
C4-C5-O6: 127.6
C4-C5-O7: 109.5
O6-C5-O7: 122.8
C5-O7-C8: 109.9
O7-C8-C9: 106.0
C8-C9-C10: 113.6
C8-C9-C4: 101.0
C10-C9-C4: 115.7
C9-C10-C11: 119.1